## Computed conformers (gas phase, atoms numbered as in the SMILES, hydrogens last, ±0.004 eV)

### CSCOCCN

conformer	shape	energy above the lowest (eV)
1	C1-S2-C3-O4 66°; S2-C3-O4-C5 72°; C3-O4-C5-C6 179°; O4-C5-C6-N7 -61°; C5-C6-N7-H17 54°	0.000
2	C1-S2-C3-O4 57°; S2-C3-O4-C5 70°; C3-O4-C5-C6 -159°; O4-C5-C6-N7 71°; C5-C6-N7-H17 73°	0.064
3	C1-S2-C3-O4 -98°; S2-C3-O4-C5 65°; C3-O4-C5-C6 171°; O4-C5-C6-N7 -65°; C5-C6-N7-H17 61°	0.064
4	C1-S2-C3-O4 68°; S2-C3-O4-C5 -179°; C3-O4-C5-C6 -175°; O4-C5-C6-N7 64°; C5-C6-N7-H17 -178°	0.073
5	C1-S2-C3-O4 69°; S2-C3-O4-C5 -175°; C3-O4-C5-C6 177°; O4-C5-C6-N7 -64°; C5-C6-N7-H17 62°	0.076

### CSCOCCO

conformer	shape	energy above the lowest (eV)
1	C1-S2-C3-O4 -66°; S2-C3-O4-C5 -71°; C3-O4-C5-C6 -175°; O4-C5-C6-O7 61°; C5-C6-O7-H17 -52°	0.000
2	C1-S2-C3-O4 63°; S2-C3-O4-C5 68°; C3-O4-C5-C6 -177°; O4-C5-C6-O7 60°; C5-C6-O7-H17 -53°	0.013
3	C1-S2-C3-O4 -65°; S2-C3-O4-C5 -72°; C3-O4-C5-C6 -84°; O4-C5-C6-O7 -57°; C5-C6-O7-H17 45°	0.055
4	C1-S2-C3-O4 61°; S2-C3-O4-C5 93°; C3-O4-C5-C6 -91°; O4-C5-C6-O7 79°; C5-C6-O7-H17 -68°	0.056
5	C1-S2-C3-O4 69°; S2-C3-O4-C5 -177°; C3-O4-C5-C6 177°; O4-C5-C6-O7 -61°; C5-C6-O7-H17 54°	0.095

### CSCOCNC(C)=O

conformer	shape	energy above the lowest (eV)
1	C1-S2-C3-O4 68°; S2-C3-O4-C5 93°; C3-O4-C5-N6 -72°; O4-C5-N6-C7 91°; C5-N6-C7-C8 -168°	0.000
2	C1-S2-C3-O4 -62°; S2-C3-O4-C5 -62°; C3-O4-C5-N6 93°; O4-C5-N6-C7 68°; C5-N6-C7-C8 21°	0.039
3	C1-S2-C3-O4 63°; S2-C3-O4-C5 64°; C3-O4-C5-N6 61°; O4-C5-N6-C7 70°; C5-N6-C7-C8 9°	0.046
4	C1-S2-C3-O4 69°; S2-C3-O4-C5 76°; C3-O4-C5-N6 -173°; O4-C5-N6-C7 79°; C5-N6-C7-C8 17°	0.079
5	C1-S2-C3-O4 -71°; S2-C3-O4-C5 173°; C3-O4-C5-N6 -76°; O4-C5-N6-C7 101°; C5-N6-C7-C8 -178°	0.080

### CSCOCOc1ccccc1

conformer	shape	energy above the lowest (eV)
1	C1-S2-C3-O4 -100°; S2-C3-O4-C5 59°; C3-O4-C5-O6 58°; O4-C5-O6-C7 73°; C5-O6-C7-C8 -10°	0.000
2	C1-S2-C3-O4 71°; S2-C3-O4-C5 -162°; C3-O4-C5-O6 69°; O4-C5-O6-C7 71°; C5-O6-C7-C8 173°	0.018
3	C1-S2-C3-O4 -67°; S2-C3-O4-C5 174°; C3-O4-C5-O6 64°; O4-C5-O6-C7 75°; C5-O6-C7-C8 -14°	0.043
4	C1-S2-C3-O4 65°; S2-C3-O4-C5 71°; C3-O4-C5-O6 70°; O4-C5-O6-C7 -179°; C5-O6-C7-C8 179°	0.051

### CSCOCS

conformer	shape	energy above the lowest (eV)
1	C1-S2-C3-O4 -65°; S2-C3-O4-C5 -69°; C3-O4-C5-S6 -68°; O4-C5-S6-H14 -67°	0.000
2	C1-S2-C3-O4 -63°; S2-C3-O4-C5 -61°; C3-O4-C5-S6 -64°; O4-C5-S6-H14 91°	0.018
3	C1-S2-C3-O4 63°; S2-C3-O4-C5 71°; C3-O4-C5-S6 -175°; O4-C5-S6-H14 -70°	0.101
4	C1-S2-C3-O4 -68°; S2-C3-O4-C5 179°; C3-O4-C5-S6 69°; O4-C5-S6-H14 66°	0.109
5	C1-S2-C3-O4 65°; S2-C3-O4-C5 72°; C3-O4-C5-S6 179°; O4-C5-S6-H14 77°	0.113

### CSCOCSC

conformer	shape	energy above the lowest (eV)
1	C1-S2-C3-O4 -65°; S2-C3-O4-C5 -70°; C3-O4-C5-S6 -70°; O4-C5-S6-C7 -65°	0.000
2	C1-S2-C3-O4 101°; S2-C3-O4-C5 -62°; C3-O4-C5-S6 -66°; O4-C5-S6-C7 -65°	0.066
3	C1-S2-C3-O4 63°; S2-C3-O4-C5 71°; C3-O4-C5-S6 -177°; O4-C5-S6-C7 -67°	0.097
4	C1-S2-C3-O4 64°; S2-C3-O4-C5 71°; C3-O4-C5-S6 -175°; O4-C5-S6-C7 68°	0.103
5	C1-S2-C3-O4 66°; S2-C3-O4-C5 180°; C3-O4-C5-S6 179°; O4-C5-S6-C7 66°	0.190